Computed positions (Å), relaxed molecules. Atoms in the order of the SMILES, hydrogens last

19
C6H7F2NO3
O -1.175 0.851 3.825
C -0.620 0.767 2.767
O 0.577 1.311 2.547
C -1.229 0.014 1.579
C -0.438 -1.231 1.311
N 0.428 -1.402 0.394
C 0.789 -0.366 -0.459
O 1.253 0.688 -0.063
C 0.680 -0.698 -1.923
C 0.489 0.547 -2.748
F 0.454 0.212 -4.061
F -0.715 1.101 -2.440
H 0.888 1.132 1.638
H -2.244 -0.249 1.864
H -1.246 0.666 0.706
H -0.605 -2.066 1.985
H 1.600 -1.200 -2.227
H -0.146 -1.384 -2.100
H 1.256 1.302 -2.597

Bonds of each atom but hydrogen, with their lengths:
O1: C2 1.198
C2: O1 1.198, O3 1.333, C4 1.533
O3: C2 1.333, H13 0.977
C4: C2 1.533, C5 1.499, H14 1.087, H15 1.090
C5: C4 1.499, N6 1.273, H16 1.086
N6: C5 1.273, C7 1.390
C7: N6 1.390, O8 1.218, C9 1.505
O8: C7 1.218
C9: C7 1.505, C10 1.506, H17 1.091, H18 1.088
C10: C9 1.506, F11 1.356, F12 1.361, H19 1.087
F11: C10 1.356
F12: C10 1.361

Double bonds: O1=C2, C5=N6, C7=O8

SMILES: O=C(O)C/C=N\C(=O)CC(F)F

---

31
C13H14N2O2
C -1.537 0.487 -1.552
N -0.950 -0.813 -1.313
C 0.233 -1.203 -1.892
C 1.099 -0.557 -2.699
C 1.162 0.896 -3.094
C 1.990 1.633 -2.072
O 1.581 2.042 -1.014
O 3.278 1.751 -2.443
C -1.393 -1.523 -0.137
C -0.950 -0.927 1.184
C 0.093 -0.006 1.253
C 0.486 0.520 2.477
C -0.161 0.121 3.646
C 0.238 0.666 4.911
N 0.561 1.102 5.934
C -1.207 -0.803 3.586
C -1.595 -1.317 2.359
H -1.715 0.621 -2.618
H -2.498 0.527 -1.044
H -0.919 1.311 -1.185
H 0.472 -2.236 -1.670
H 1.928 -1.159 -3.043
H 0.191 1.376 -3.125
H 1.633 0.994 -4.070
H 3.736 2.187 -1.712
H -1.029 -2.550 -0.205
H -2.485 -1.576 -0.146
H 0.595 0.321 0.354
H 1.288 1.242 2.526
H -1.709 -1.104 4.494
H -2.412 -2.025 2.313

Bonds of each atom but hydrogen, with their lengths:
C1: N2 1.446, H18 1.089, H19 1.088, H20 1.093
N2: C1 1.446, C3 1.374, C9 1.443
C3: N2 1.374, C4 1.349, H21 1.083
C4: C3 1.349, C5 1.507, H22 1.081
C5: C4 1.507, C6 1.508, H23 1.084, H24 1.088
C6: C5 1.508, O7 1.206, O8 1.346
O7: C6 1.206
O8: C6 1.346, H25 0.967
C9: N2 1.443, C10 1.515, H26 1.092, H27 1.093
C10: C9 1.515, C11 1.393, C17 1.396
C11: C10 1.393, C12 1.389, H28 1.080
C12: C11 1.389, C13 1.394, H29 1.080
C13: C12 1.394, C14 1.434, C16 1.397
C14: C13 1.434, N15 1.158
N15: C14 1.158
C16: C13 1.397, C17 1.386, H30 1.080
C17: C10 1.396, C16 1.386, H31 1.082

Double bonds: C3=C4, C6=O7
Triple bond: C14#N15
Aromatic bonds: C10:C11, C10:C17, C11:C12, C12:C13, C13:C16, C16:C17

SMILES: CN(/C=C\CC(=O)O)Cc1ccc(C#N)cc1

---

28
C12H14FN
F -2.384 -1.826 -0.635
C -2.223 -0.570 -0.057
C -1.227 0.243 -0.845
C -1.096 1.643 -0.256
C -0.282 2.535 -1.187
C 0.928 1.829 -1.725
C 1.129 0.515 -1.617
C 0.158 -0.431 -0.964
C 0.685 -0.953 0.358
C 0.415 -2.260 0.762
C 0.883 -2.706 1.991
N 1.593 -1.954 2.836
C 1.856 -0.706 2.441
C 1.435 -0.168 1.230
H -1.896 -0.722 0.973
H -3.200 -0.085 -0.057
H -1.613 0.336 -1.865
H -0.609 1.579 0.719
H -2.084 2.078 -0.090
H -0.904 2.864 -2.025
H 0.026 3.445 -0.668
H 1.671 2.435 -2.233
H 2.040 0.081 -2.011
H 0.038 -1.301 -1.614
H -0.164 -2.918 0.129
H 0.679 -3.719 2.313
H 2.438 -0.105 3.129
H 1.707 0.844 0.968

Bonds of each atom but hydrogen, with their lengths:
F1: C2 1.392
C2: F1 1.392, C3 1.508, H15 1.091, H16 1.091
C3: C2 1.508, C4 1.524, C8 1.545, H17 1.095
C4: C3 1.524, C5 1.525, H18 1.092, H19 1.092
C5: C4 1.525, C6 1.501, H20 1.094, H21 1.092
C6: C5 1.501, C7 1.334, H22 1.085
C7: C6 1.334, C8 1.505, H23 1.083
C8: C3 1.545, C7 1.505, C9 1.516, H24 1.093
C9: C8 1.516, C10 1.394, C14 1.393
C10: C9 1.394, C11 1.389, H25 1.081
C11: C10 1.389, N12 1.336, H26 1.082
N12: C11 1.336, C13 1.335
C13: N12 1.335, C14 1.390, H27 1.083
C14: C9 1.393, C13 1.390, H28 1.080

Double bond: C6=C7
Aromatic bonds: C9:C10, C9:C14, C10:C11, C11:N12, N12:C13, C13:C14

SMILES: FC[C@H]1CCC=C[C@H]1c1ccncc1

---

32
C12H15F3OSi
C -0.812 3.524 1.013
Si -1.482 1.855 1.515
C -1.271 1.609 3.356
C -3.294 1.729 1.079
C -0.548 0.519 0.612
C 0.529 0.748 -0.157
C 1.326 -0.259 -0.875
C 2.607 0.076 -1.312
C 3.399 -0.864 -1.964
C 2.916 -2.141 -2.201
C 1.631 -2.461 -1.779
O 1.251 -3.763 -2.092
C 0.047 -4.234 -1.725
F -0.134 -4.214 -0.403
F -0.963 -3.554 -2.271
F -0.029 -5.486 -2.134
C 0.829 -1.544 -1.122
H -0.902 3.683 -0.062
H -1.366 4.319 1.515
H 0.239 3.634 1.286
H -0.224 1.697 3.644
H -1.621 0.623 3.663
H -1.839 2.354 3.915
H -3.700 0.758 1.365
H -3.872 2.496 1.599
H -3.452 1.856 0.007
H -0.873 -0.513 0.731
H 0.895 1.766 -0.265
H 2.986 1.072 -1.128
H 4.395 -0.602 -2.290
H 3.507 -2.889 -2.709
H -0.171 -1.796 -0.813

Bonds of each atom but hydrogen, with their lengths:
C1: Si2 1.867, H18 1.090, H19 1.091, H20 1.091
Si2: C1 1.867, C3 1.869, C4 1.868, C5 1.864
C3: Si2 1.869, H21 1.089, H22 1.090, H23 1.091
C4: Si2 1.868, H24 1.091, H25 1.092, H26 1.091
C5: Si2 1.864, C6 1.343, H27 1.088
C6: C5 1.343, C7 1.471, H28 1.087
C7: C6 1.471, C8 1.394, C17 1.400
C8: C7 1.394, C9 1.391, H29 1.081
C9: C8 1.391, C10 1.386, H30 1.080
C10: C9 1.386, C11 1.390, H31 1.080
C11: C10 1.390, O12 1.392, C17 1.384
O12: C11 1.392, C13 1.344
C13: O12 1.344, F14 1.334, F15 1.334, F16 1.319
F14: C13 1.334
F15: C13 1.334
F16: C13 1.319
C17: C7 1.400, C11 1.384, H32 1.077

Double bond: C5=C6
Aromatic bonds: C7:C8, C7:C17, C8:C9, C9:C10, C10:C11, C11:C17

SMILES: C[Si](C)(C)/C=C/c1cccc(OC(F)(F)F)c1

---

32
C11H18O2Si
C 2.357 1.172 2.432
Si 0.788 1.547 1.489
C 0.478 3.390 1.491
C -0.656 0.644 2.248
C 1.000 0.957 -0.307
C -0.233 1.267 -1.093
C -1.131 0.342 -1.440
C -0.986 -1.121 -1.124
C -1.352 -1.956 -2.351
C -1.477 -3.424 -2.050
O -1.563 -3.918 -0.957
O -1.506 -4.162 -3.180
C 0.408 -1.439 -0.656
C 1.302 -0.507 -0.318
H 3.222 1.651 1.972
H 2.284 1.535 3.458
H 2.546 0.099 2.473
H 1.295 3.932 1.012
H -0.445 3.639 0.965
H 0.387 3.762 2.512
H -0.802 0.953 3.285
H -1.576 0.850 1.700
H -0.490 -0.434 2.236
H 1.851 1.519 -0.708
H -0.406 2.302 -1.364
H -2.016 0.641 -1.990
H -1.695 -1.395 -0.333
H -2.315 -1.638 -2.757
H -0.620 -1.823 -3.148
H -1.617 -5.079 -2.899
H 0.678 -2.487 -0.599
H 2.291 -0.817 0.000

Bonds of each atom but hydrogen, with their lengths:
C1: Si2 1.869, H15 1.091, H16 1.091, H17 1.090
Si2: C1 1.869, C3 1.869, C4 1.865, C5 1.902
C3: Si2 1.869, H18 1.091, H19 1.091, H20 1.090
C4: Si2 1.865, H21 1.092, H22 1.090, H23 1.091
C5: Si2 1.902, C6 1.495, C14 1.495, H24 1.096
C6: C5 1.495, C7 1.335, H25 1.084
C7: C6 1.335, C8 1.504, H26 1.084
C8: C7 1.504, C9 1.529, C13 1.504, H27 1.097
C9: C8 1.529, C10 1.504, H28 1.092, H29 1.090
C10: C9 1.504, O11 1.203, O12 1.350
O11: C10 1.203
O12: C10 1.350, H30 0.965
C13: C8 1.504, C14 1.335, H31 1.084
C14: C5 1.495, C13 1.335, H32 1.084

Double bonds: C6=C7, C10=O11, C13=C14

SMILES: C[Si](C)(C)[C@@H]1C=C[C@@H](CC(=O)O)C=C1

---

22
C6H13NOS
C -0.700 -3.229 0.784
S 0.165 -1.670 1.026
C -0.490 -0.785 -0.415
C -0.031 0.672 -0.442
C 1.481 0.826 -0.308
N 2.177 0.010 -1.300
C -0.730 1.470 0.622
C -1.161 2.844 0.375
O -2.106 1.769 0.370
H -0.421 -3.683 -0.164
H -0.404 -3.890 1.595
H -1.777 -3.079 0.821
H -0.157 -1.296 -1.319
H -1.580 -0.817 -0.379
H -0.331 1.075 -1.412
H 1.735 1.871 -0.484
H 1.776 0.593 0.723
H 2.173 -0.957 -1.000
H 3.148 0.285 -1.350
H -0.534 1.173 1.647
H -1.264 3.536 1.201
H -0.971 3.284 -0.597

Bonds of each atom but hydrogen, with their lengths:
C1: S2 1.799, H10 1.088, H11 1.087, H12 1.088
S2: C1 1.799, C3 1.813
C3: S2 1.813, C4 1.528, H13 1.091, H14 1.091
C4: C3 1.528, C5 1.526, C7 1.502, H15 1.092
C5: C4 1.526, N6 1.461, H16 1.090, H17 1.097
N6: C5 1.461, H18 1.012, H19 1.010
C7: C4 1.502, C8 1.461, O9 1.430, H20 1.085
C8: C7 1.461, O9 1.431, H21 1.082, H22 1.084
O9: C7 1.430, C8 1.431

SMILES: CSC[C@H](CN)[C@H]1CO1

---

31
C14H16O
C 3.268 2.247 -1.027
C 2.715 1.783 -2.146
C 2.723 0.340 -2.567
C 1.363 -0.157 -2.992
C 1.095 -0.386 -4.288
C 0.329 -0.375 -1.989
C 0.482 -0.188 -0.667
C -0.532 -0.405 0.364
C -0.241 -0.063 1.683
C -1.165 -0.233 2.713
C -2.417 -0.762 2.424
O -3.397 -0.975 3.339
C -3.112 -0.615 4.676
C -2.728 -1.120 1.107
C -1.802 -0.943 0.100
H 3.754 1.582 -0.324
H 3.250 3.299 -0.785
H 2.231 2.473 -2.829
H 3.401 0.226 -3.415
H 3.116 -0.274 -1.754
H 1.845 -0.241 -5.054
H 0.117 -0.725 -4.603
H -0.627 -0.714 -2.376
H 1.433 0.178 -0.300
H 0.731 0.352 1.915
H -0.894 0.047 3.720
H -4.007 -0.840 5.245
H -2.887 0.450 4.758
H -2.274 -1.193 5.071
H -3.704 -1.535 0.904
H -2.068 -1.233 -0.907

Bonds of each atom but hydrogen, with their lengths:
C1: C2 1.332, H16 1.083, H17 1.080
C2: C1 1.332, C3 1.503, H18 1.085
C3: C2 1.503, C4 1.509, H19 1.092, H20 1.092
C4: C3 1.509, C5 1.343, C6 1.457
C5: C4 1.343, H21 1.082, H22 1.082
C6: C4 1.457, C7 1.344, H23 1.086
C7: C6 1.344, C8 1.462, H24 1.083
C8: C7 1.462, C9 1.393, C15 1.404
C9: C8 1.393, C10 1.394, H25 1.082
C10: C9 1.394, C11 1.390, H26 1.080
C11: C10 1.390, O12 1.358, C14 1.400
O12: C11 1.358, C13 1.414
C13: O12 1.414, H27 1.084, H28 1.092, H29 1.092
C14: C11 1.400, C15 1.379, H30 1.080
C15: C8 1.404, C14 1.379, H31 1.081

Double bonds: C1=C2, C4=C5, C6=C7
Aromatic bonds: C8:C9, C8:C15, C9:C10, C10:C11, C11:C14, C14:C15

SMILES: C=CCC(=C)/C=C/c1ccc(OC)cc1